## Reaction thermochemistry, computed (isolated molecules, 298.15 K, machine-learned potential, ±0.02 eV)

reaction: heat of reaction (eV), ΔG (eV), log10 K
- CN=CC1CCC1 + hydrogen ([H][H]) -> CNCC1CCC1: -0.840, -0.459, 7.8
- CN=CC1CCC1 + methane (C) -> C=NC + methylcyclobutane (CC1CCC1): 0.350, 0.283, -4.8
- C=CCNC(=O)CC + methane (C) -> propene (C=CC) + CCC(=O)NC: 0.160, 0.050, -0.8
- C=CCNC(=O)CC + hydrogen chloride (Cl) -> CCC(=O)NCCCCl: -0.724, -0.244, 4.1